Computed conformers of Cc1cnc(CN)cn1 (gas phase, atoms numbered as in the SMILES, hydrogens last, machine-learned potential, ±0.4 kJ/mol)

conformer: shape | energy above the lowest (kJ/mol)
- 1: N4-C5-C6-N7 54°; C5-C6-N7-H16 61° | 0.0
- 2: N4-C5-C6-N7 -103°; C5-C6-N7-H16 -179° | 6.0
- 3: N4-C5-C6-N7 -83°; C5-C6-N7-H16 -67° | 11.6